**Calculated conformers (isolated molecules, atoms numbered as in the SMILES, hydrogens last, machine-learned potential, ±0.004 eV)**

C[C@@H]1CCC(=O)[C@H](Br)C1

conformer,shape,relative energy (eV)
1,differs in other angles,0.000
2,differs in other angles,0.070
3,differs in other angles,0.124
4,differs in other angles,0.180

CC#CC[C@@H](C#N)NC(C)=O

conformer,shape,relative energy (eV)
1,C3-C4-C5-C6 -64°; C4-C5-N8-C9 82°; C5-N8-C9-C10 -171°,0.000
2,C3-C4-C5-C6 -64°; C4-C5-N8-C9 82°; C5-N8-C9-C10 -170°,0.000
3,C3-C4-C5-C6 -68°; C4-C5-N8-C9 133°; C5-N8-C9-C10 176°,0.007
4,C3-C4-C5-C6 61°; C4-C5-N8-C9 82°; C5-N8-C9-C10 -179°,0.039
5,C3-C4-C5-C6 177°; C4-C5-N8-C9 113°; C5-N8-C9-C10 -175°,0.056

COc1cc(O)c(N)nc1/C=N/O

conformer,shape,relative energy (eV)
1,C1-O2-C3-C4 1°; C4-C5-O6-H18 165°; C5-C7-N8-H19 169°; N9-C10-C11-N12 -1°; C11-N12-O13-H22 180°,0.000
2,C1-O2-C3-C4 0°; C4-C5-O6-H18 166°; C5-C7-N8-H19 165°; N9-C10-C11-N12 -180°; C11-N12-O13-H22 -180°,0.005
3,C1-O2-C3-C4 -1°; C4-C5-O6-H18 1°; C5-C7-N8-H19 -27°; N9-C10-C11-N12 -179°; C11-N12-O13-H22 -180°,0.051
4,C1-O2-C3-C4 93°; C4-C5-O6-H18 -161°; C5-C7-N8-H19 64°; N9-C10-C11-N12 -172°; C11-N12-O13-H22 179°,0.061

COc1cc(O)c(N)nc1/C=N\O

conformer,shape,relative energy (eV)
1,C1-O2-C3-C4 0°; C4-C5-O6-H18 166°; C5-C7-N8-H19 164°; N9-C10-C11-N12 -1°; C11-N12-O13-H22 0°; hydrogen bond O13-H···N9 1.76 Å,0.000
2,C1-O2-C3-C4 1°; C4-C5-O6-H18 0°; C5-C7-N8-H19 160°; N9-C10-C11-N12 0°; C11-N12-O13-H22 0°; hydrogen bond O13-H···N9 1.75 Å,0.024
3,C1-O2-C3-C4 -90°; C4-C5-O6-H18 0°; C5-C7-N8-H19 22°; N9-C10-C11-N12 4°; C11-N12-O13-H22 -2°; hydrogen bond O13-H···N9 1.76 Å,0.075

CS[C@@H]1O[C@@H](Oc2ccnnc2)CCCS1

conformer,shape,relative energy (eV)
1,C1-S2-C3-O4 -75°; O4-C5-O6-C7 -67°; C5-O6-C7-C8 5°,0.000
2,C1-S2-C3-O4 61°; O4-C5-O6-C7 -67°; C5-O6-C7-C8 8°,0.032
3,C1-S2-C3-O4 59°; O4-C5-O6-C7 -67°; C5-O6-C7-C8 -174°,0.053
4,C1-S2-C3-O4 -58°; O4-C5-O6-C7 -72°; C5-O6-C7-C8 -172°,0.068
5,C1-S2-C3-O4 64°; O4-C5-O6-C7 -67°; C5-O6-C7-C8 10°,0.081

C=C/N=C\C=C/CCl

conformer,shape,relative energy (eV)
1,C1-C2-N3-C4 171°; N3-C4-C5-C6 173°; C5-C6-C7-Cl8 117°,0.000
2,C1-C2-N3-C4 -167°; N3-C4-C5-C6 56°; C5-C6-C7-Cl8 -124°,0.035
3,C1-C2-N3-C4 -166°; N3-C4-C5-C6 54°; C5-C6-C7-Cl8 129°,0.040

16
C=C/N=C\C=C/CCl conformer 1, 0.000 eV
C -1.8196 -1.4417 -2.8005
C -0.9616 -0.9332 -1.9113
N -1.4387 -0.1214 -0.8788
C -0.6641 0.2446 0.0804
C 0.7228 -0.1447 0.3202
C 1.5099 0.3767 1.2751
C 1.1506 1.4753 2.2119
Cl 1.1631 0.8642 3.8989
H -1.4729 -2.0702 -3.6063
H -2.8754 -1.2301 -2.7172
H 0.1009 -1.1321 -2.0066
H -1.1228 0.8994 0.8142
H 1.1425 -0.9313 -0.2899
H 2.5097 -0.0210 1.3964
H 1.8882 2.2722 2.1781
H 0.1674 1.8934 2.0354

16
C=C/N=C\C=C/CCl conformer 2, 0.035 eV
C -1.3779 2.0508 -1.0529
C -0.8225 1.2794 -0.1150
N 0.4292 1.6189 0.4157
C 1.0715 0.7673 1.1258
C 0.7174 -0.6276 1.4662
C 0.4404 -1.6215 0.6141
C 0.4374 -1.5138 -0.8706
Cl -1.1551 -2.0292 -1.5174
H -2.3369 1.7955 -1.4766
H -0.8653 2.9335 -1.4065
H -1.3294 0.3911 0.2496
H 1.9991 1.1249 1.5678
H 0.7756 -0.8685 2.5220
H 0.2358 -2.6080 1.0111
H 0.6142 -0.5037 -1.2230
H 1.1664 -2.1892 -1.3102

16
C=C/N=C\C=C/CCl conformer 3, 0.040 eV
C -2.2606 -1.4096 -0.3663
C -1.0786 -1.1097 0.1783
N -1.0155 -0.3153 1.3305
C 0.1048 0.1904 1.6956
C 1.4066 0.1519 1.0022
C 1.6346 0.5464 -0.2558
C 0.6011 1.0881 -1.1819
Cl 1.1779 2.6285 -1.8921
H -3.1729 -1.0276 0.0673
H -2.3198 -2.0304 -1.2470
H -0.1544 -1.4947 -0.2435
H 0.1002 0.7106 2.6508
H 2.2526 -0.1552 1.6062
H 2.6445 0.5120 -0.6447
H -0.3379 1.2964 -0.6809
H 0.4176 0.4182 -2.0187